## Conformers, computed (gas phase, atoms numbered as in the SMILES, hydrogens last, machine-learned potential, ±0.1 kcal/mol)

### NCc1nccs1

conformer	shape	relative energy (kcal/mol)
1	H8-N1-C2-C3 -57°; N1-C2-C3-N4 0°	0.00
2	H8-N1-C2-C3 57°; N1-C2-C3-N4 -72°	0.81
3	H8-N1-C2-C3 179°; N1-C2-C3-N4 -109°	2.26

### O=Cc1n[nH]c(NC(=O)c2cc[nH]c2)c1C(F)(F)F

conformer	shape	relative energy (kcal/mol)
1	O1-C2-C3-N4 180°; N5-C6-N7-C8 0°; C6-N7-C8-O9 0°; N7-C8-C10-C11 -1°; C6-C15-C16-F17 -118°; hydrogen bond N5-H···O9 1.99 Å	0.00
2	O1-C2-C3-N4 180°; N5-C6-N7-C8 0°; C6-N7-C8-O9 0°; N7-C8-C10-C11 180°; C6-C15-C16-F17 -119°; hydrogen bond N5-H···O9 2.00 Å	1.00
3	O1-C2-C3-N4 0°; N5-C6-N7-C8 0°; C6-N7-C8-O9 0°; N7-C8-C10-C11 0°; C6-C15-C16-F17 0°; hydrogen bond N5-H···O9 2.00 Å	3.51
4	O1-C2-C3-N4 0°; N5-C6-N7-C8 0°; C6-N7-C8-O9 0°; N7-C8-C10-C11 -180°; C6-C15-C16-F17 -119°; hydrogen bond N5-H···O9 2.01 Å	4.62

### O=C(Nc1nnsn1)[C@]12CCCN[C@H]1[C@H]1NCNCC[C@H]1CN2

conformer	shape	relative energy (kcal/mol)
1	O1-C2-N3-C4 0°; C2-N3-C4-N5 38°; O1-C2-C9-C10 -85°; C2 on C9 equatorial; N23 on C9 axial; C15 on C14 equatorial; C2 on C9 axial; C10 on C9 equatorial; N13 on C14 axial; N16 on C15 equatorial; C20 on C21 axial; hydrogen bond N16-H···N13 2.25 Å	0.00
2	O1-C2-N3-C4 1°; C2-N3-C4-N5 -180°; O1-C2-C9-C10 45°; hydrogen bond N3-H···N23 2.03 Å	1.25
3	O1-C2-N3-C4 1°; C2-N3-C4-N5 180°; O1-C2-C9-C10 46°; hydrogen bond N3-H···N23 2.02 Å	2.38
4	O1-C2-N3-C4 1°; C2-N3-C4-N5 -27°; O1-C2-C9-C10 92°; hydrogen bond N3-H···N23 2.05 Å	5.01
5	O1-C2-N3-C4 1°; C2-N3-C4-N5 170°; O1-C2-C9-C10 57°; hydrogen bond N3-H···N23 2.00 Å	6.13

### O=C(Nc1nnsn1)[C@]12CCCN[C@H]1[C@@H]1NCNCC[C@H]1CN2

conformer	shape	relative energy (kcal/mol)
1	O1-C2-N3-C4 1°; C2-N3-C4-N5 -177°; O1-C2-C9-C10 -92°; hydrogen bond N3-H···N13 1.92 Å; hydrogen bond N23-H···O1 2.21 Å	0.00
2	O1-C2-N3-C4 3°; C2-N3-C4-N5 -13°; O1-C2-C9-C10 -89°; hydrogen bond N3-H···N13 1.92 Å; hydrogen bond N23-H···O1 2.21 Å	1.74
3	O1-C2-N3-C4 -2°; C2-N3-C4-N5 -152°; O1-C2-C9-C10 -73°; hydrogen bond N3-H···N16 1.82 Å; hydrogen bond N23-H···O1 2.24 Å	2.90
4	O1-C2-N3-C4 1°; C2-N3-C4-N5 -167°; O1-C2-C9-C10 8°; C2 on C9 axial; N23 on C9 equatorial; C15 on C14 axial; C2 on C9 equatorial; C10 on C9 axial; N13 on C14 equatorial; N16 on C15 equatorial; C20 on C21 equatorial	3.51
5	O1-C2-N3-C4 2°; C2-N3-C4-N5 -10°; O1-C2-C9-C10 -90°; hydrogen bond N3-H···N13 1.92 Å; hydrogen bond N23-H···O1 2.19 Å	5.51